Bond dissociation enthalpies, calculated (isolated molecules, 298.15 K, machine-learned potential, ±0.4 kcal/mol):

**FCC1=CCCC1**

bond: radicals formed; bond dissociation enthalpy (kcal/mol)
C-F: fluorine atom, [F] + [CH2]C1=CCCC1; 97.3
C-C: [CH2]F + [C]1=CCCC1; 106.3
C-H: F[CH]C1=CCCC1 + hydrogen atom, [H]; 85.1
C-H: FCC1=[C]CCC1 + hydrogen atom, [H]; 114.2
C-H: FCC1=C[CH]CC1 + hydrogen atom, [H]; 83.9
C-H: FCC1=CC[CH]C1 + hydrogen atom, [H]; 96.6
C-H: FCC1=CCC[CH]1 + hydrogen atom, [H]; 85.8

**N#CC1=CCCC1**

C-C: [C]#N + [C]1=CCCC1; 137.0
C-H: N#CC1=[C]CCC1 + hydrogen atom, [H]; 115.3
C-H: N#CC1=C[CH]CC1 + hydrogen atom, [H]; 81.0
C-H: N#CC1=CC[CH]C1 + hydrogen atom, [H]; 97.0
C-H: N#CC1=CCC[CH]1 + hydrogen atom, [H]; 86.1

**N#CC1C=CCC1**

C-C: [C]#N + [CH]1C=CCC1; 104.5
C-H: N#C[C]1C=CCC1 + hydrogen atom, [H]; 78.1
C-H: N#CC1[C]=CCC1 + hydrogen atom, [H]; 115.8
C-H: N#CC1C=[C]CC1 + hydrogen atom, [H]; 114.4
C-H: N#CC1C=C[CH]C1 + hydrogen atom, [H]; 85.2
C-H: N#CC1[CH]CC=C1 + hydrogen atom, [H]; 98.3

**N#CCC1=CCCC1**

C-C: [C]#N + [CH2]C1=CCCC1; 106.4
C-C: [CH2]C#N + [C]1=CCCC1; 98.7
C-H: N#C[CH]C1=CCCC1 + hydrogen atom, [H]; 80.4
C-H: N#CCC1=[C]CCC1 + hydrogen atom, [H]; 114.8
C-H: N#CCC1=C[CH]CC1 + hydrogen atom, [H]; 84.7
C-H: N#CCC1=CC[CH]C1 + hydrogen atom, [H]; 96.8
C-H: N#CCC1=CCC[CH]1 + hydrogen atom, [H]; 85.7